# Conformers (calculated, isolated molecules, atoms numbered as in the SMILES, hydrogens last, ±0.4 kJ/mol)

## CC(C)(C)O/N=C(/[C@H]1C[C@H](O)[C@@H]2SCS[C@H](N)C[C@@H]2S1)S(N)(=O)=O

{"conformer": "1", "shape": "C1-C2-O5-N6 -64°; C2-O5-N6-C7 177°; N6-C7-C8-C9 -15°; C9-C10-O11-H38 -80°; S15-C16-N17-H43 -173°; C7 on C8 axial; O11 on C10 equatorial; S13 on C12 axial; C18 on C19 equatorial", "energy_above_the_lowest_kj_per_mol": 0.0}
{"conformer": "2", "shape": "C1-C2-O5-N6 -178°; C2-O5-N6-C7 -178°; N6-C7-C8-C9 -103°; C9-C10-O11-H38 -84°; S15-C16-N17-H43 174°; C7 on C8 axial; O11 on C10 equatorial; S13 on C12 axial; C18 on C19 equatorial", "energy_above_the_lowest_kj_per_mol": 3.6}
{"conformer": "3", "shape": "C1-C2-O5-N6 -62°; C2-O5-N6-C7 -175°; N6-C7-C8-C9 -31°; C9-C10-O11-H38 -151°; S15-C16-N17-H43 107°; C7 on C8 equatorial; O11 on C10 axial; S13 on C12 equatorial; C18 on C19 axial; hydrogen bond O11-H···N17 1.88 Å", "energy_above_the_lowest_kj_per_mol": 9.1}
{"conformer": "4", "shape": "C1-C2-O5-N6 179°; C2-O5-N6-C7 174°; N6-C7-C8-C9 110°; C9-C10-O11-H38 -83°; S15-C16-N17-H43 -69°; C7 on C8 axial; O11 on C10 equatorial; S13 on C12 axial; C18 on C19 equatorial", "energy_above_the_lowest_kj_per_mol": 13.8}
{"conformer": "5", "shape": "C1-C2-O5-N6 63°; C2-O5-N6-C7 -168°; N6-C7-C8-C9 104°; C9-C10-O11-H38 -84°; S15-C16-N17-H43 -61°; C7 on C8 axial; O11 on C10 equatorial; S13 on C12 axial; C18 on C19 equatorial; hydrogen bond N22-H···O5 2.11 Å", "energy_above_the_lowest_kj_per_mol": 18.6}

## CC(C)(C)O/N=C/[C@H](S)C(=O)c1ccoc1

{"conformer": "1", "shape": "C1-C2-O5-N6 63°; C2-O5-N6-C7 -178°; N6-C7-C8-S9 -119°; C7-C8-S9-H28 -105°; C7-C8-C10-O11 107°", "energy_above_the_lowest_kj_per_mol": 0.0}
{"conformer": "2", "shape": "C1-C2-O5-N6 -61°; C2-O5-N6-C7 -179°; N6-C7-C8-S9 -120°; C7-C8-S9-H28 -102°; C7-C8-C10-O11 103°", "energy_above_the_lowest_kj_per_mol": 3.5}
{"conformer": "3", "shape": "C1-C2-O5-N6 -180°; C2-O5-N6-C7 -179°; N6-C7-C8-S9 -114°; C7-C8-S9-H28 -71°; C7-C8-C10-O11 47°", "energy_above_the_lowest_kj_per_mol": 4.4}
{"conformer": "4", "shape": "C1-C2-O5-N6 61°; C2-O5-N6-C7 -180°; N6-C7-C8-S9 -112°; C7-C8-S9-H28 -70°; C7-C8-C10-O11 27°", "energy_above_the_lowest_kj_per_mol": 6.4}